# Computed reaction enthalpies from bond strengths (gas phase, 298.15 K, bond dissociation enthalpies in kcal/mol, from a machine-learned potential, ±0.6 kcal/mol)

NCN1CCC(c2ccccc2)CC1 + chloromethane, CCl → CC1CCN(CN)CC1 + chlorobenzene, Clc1ccccc1
Broken: C-C in NCN1CCC(c2ccccc2)CC1 102.3, C-Cl in chloromethane, CCl 83.6
Formed: C-C in CC1CCN(CN)CC1 89.6, C-Cl in chlorobenzene, Clc1ccccc1 96.9
ΔH = 185.9 - 186.5 = -0.6 kcal/mol

NN1CCC(C(=O)O)CC1 + ammonia, N → NC1CCN(N)CC1 + formic acid, O=CO
Broken: C-C in NN1CCC(C(=O)O)CC1 92.0, N-H in ammonia, N 107.2
Formed: C-N in NC1CCN(N)CC1 86.7, C-H in formic acid, O=CO 98.4
ΔH = 199.2 - 185.1 = 14.1 kcal/mol